Acidities, calculated (isolated molecules, 298.15 K, machine-learned potential, ±0.5 kcal/mol):

**O=C(O)CC1CC(=O)N1**

{"ion_formed": "O=C([O-])CC1CC(=O)N1", "atom": "O", "deprotonation_enthalpy_kcal_per_mol": 333.6}
{"ion_formed": "O=C(O)CC1CC(=O)[N-]1", "atom": "N", "deprotonation_enthalpy_kcal_per_mol": 338.2}
{"ion_formed": "O=C(O)[CH-]C1CC(=O)N1", "atom": "C", "deprotonation_enthalpy_kcal_per_mol": 355.2}
{"ion_formed": "O=C(O)CC1[CH-]C(=O)N1", "atom": "C", "deprotonation_enthalpy_kcal_per_mol": 370.4}

**O=C(O)CC1CNC1=O**

{"ion_formed": "O=C([O-])CC1CNC1=O", "atom": "O", "deprotonation_enthalpy_kcal_per_mol": 338.1}
{"ion_formed": "O=C(O)CC1C[N-]C1=O", "atom": "N", "deprotonation_enthalpy_kcal_per_mol": 345.2}
{"ion_formed": "O=C(O)C[C-]1CNC1=O", "atom": "C", "deprotonation_enthalpy_kcal_per_mol": 356.4}
{"ion_formed": "O=C(O)[CH-]C1CNC1=O", "atom": "C", "deprotonation_enthalpy_kcal_per_mol": 359.7}

**O=C1CC(B(O)O)N1**

{"ion_formed": "O=C1CC(B(O)O)[N-]1", "atom": "N", "deprotonation_enthalpy_kcal_per_mol": 350.4}
{"ion_formed": "O=C1CC(B([O-])O)N1", "atom": "O", "deprotonation_enthalpy_kcal_per_mol": 350.5}
{"ion_formed": "O=C1[CH-]C(B(O)O)N1", "atom": "C", "deprotonation_enthalpy_kcal_per_mol": 367.6}